**Geometry and vibrations of c1ccc(C2CC2)c(C2CC2)c1, C12H14 (calculated, isolated molecules, Å, at the energy minimum)**

26
c1ccc(C2CC2)c(C2CC2)c1
H 2.2995 2.1106 0.8318
C -1.7395 -1.1225 -0.6830
C -1.8292 1.7974 -1.5564
C -0.6541 -2.8503 0.5863
C 1.8184 1.1981 1.1500
C -0.5767 1.0469 -1.2085
H 0.9699 1.3299 1.8045
C 0.5220 -0.7872 0.0902
C 1.7497 0.0536 0.1740
H 3.7277 0.0515 1.1862
H 2.2375 0.2387 -0.7754
H 2.3849 -0.6835 2.1695
C -0.9913 2.2465 -0.3931
C 0.4848 -2.0544 0.6657
C -0.6117 -0.3100 -0.5959
H -1.8185 2.3979 -2.4528
C -1.7695 -2.3821 -0.0912
H -0.6628 -3.8296 1.0440
H 0.2651 1.2233 -1.8657
H -1.3770 2.0472 0.5959
H -2.6582 -2.9929 -0.1689
H -2.7800 1.3399 -1.3315
C 2.6656 -0.0257 1.3610
H 1.3619 -2.4241 1.1792
H -0.4129 3.1526 -0.4889
H -2.6054 -0.7719 -1.2270

Harmonic vibrations (cm^-1): 32, 75, 105, 140, 164, 235, 268, 352, 377, 458, 493, 519, 576, 584, 708, 756, 763, 766, 800, 809, 830, 838, 889, 918, 923, 938, 950, 967, 998, 1047, 1052, 1059, 1077, 1080, 1082, 1098, 1119, 1129, 1135, 1176, 1195, 1205, 1205, 1209, 1231, 1263, 1312, 1318, 1398, 1409, 1471, 1473, 1488, 1508, 1514, 1536, 1620, 1653, 3140, 3142, 3144, 3151, 3151, 3155, 3177, 3185, 3195, 3205, 3230, 3231, 3243, 3245
Zero-point energy: 591.5 kJ/mol
Entropy at 298.15 K (vibrations below 60 cm^-1 counted as 60): 423.8 J/(mol K)
Rotational constants (GHz): 1.077, 1.046, 0.566